# Deprotonation enthalpies, computed (isolated molecules, 298.15 K, ±0.5 kcal/mol)

## CC(=O)NC(C)(N)O

ion formed: atom, deprotonation enthalpy (kcal/mol)
CC(=O)[N-]C(C)(N)O: N, 351.5
CC(=O)NC(C)(N)[O-]: O, 358.8
[CH2-]C(=O)NC(C)(N)O: C, 365.8
CC(=O)NC(C)([NH-])O: N, 374.0

## NCc1ccnc(CO)n1

NCc1ccnc(C[O-])n1: O, 373.7
[NH-]Cc1ccnc(CO)n1: N, 378.5